## Computed molecules in contact (gas phase, best geometry found, against the relaxed molecules far apart, ±0.1 kcal/mol)

pair: interaction energy (kcal/mol); closest contact
N#C/C=C/CF with C=C (ethylene): -2.9; H···C 2.88 Å
C/N=C/CC=O with C1CO1 (ethylene oxide): -6.4; N···H 2.52 Å